## Enthalpies of isomers of C18H24N2O3, calculated (gas phase, 298.15 K, machine-learned potential, ±1.4 kJ/mol)

isomer: enthalpy above the lowest of these (kJ/mol)
O=[N+]([O-])[C@H]1C[C@H](CCO)[C@@]2(/C=C\c3ccccc3)CCC[C@H]2N1: 22
O=[N+]([O-])[C@H]1C[C@H](CCO)[C@@]2(/C=C\c3ccccc3)CCC[C@@H]2N1: 18
O=[N+]([O-])[C@H]1C[C@H](CCO)[C@@]2(/C=C/c3ccccc3)CCC[C@@H]2N1: 2
O=[N+]([O-])[C@H]1C[C@H](CCO)[C@@]2(/C=C/c3ccccc3)CCC[C@H]2N1: 0